**Acidities of O=Cc1cc(CO)no1 (computed, isolated molecules, 298.15 K, ±2 kJ/mol)**

ion formed: atom | deprotonation enthalpy (kJ/mol)
O=Cc1cc(C[O-])no1: O | 1499